**Conformers of OB(O)c1cccs1 (calculated, isolated molecules, atoms numbered as in the SMILES, hydrogens last, from a machine-learned potential, ±0.4 kJ/mol)**

conformer,shape,energy above the lowest (kJ/mol)
1,H9-O1-B2-O3 0°; O1-B2-O3-H10 179°; O1-B2-C4-C5 -1°,0.0
2,H9-O1-B2-O3 180°; O1-B2-O3-H10 0°; O1-B2-C4-C5 0°,0.1
3,H9-O1-B2-O3 0°; O1-B2-O3-H10 0°; O1-B2-C4-C5 -1°,9.8

13
OB(O)c1cccs1 conformer 1, 0.0 kJ/mol
O -1.0639 1.8036 -1.5239
B 0.0443 1.0273 -1.3838
O 1.0338 1.1418 -2.3198
C 0.0986 0.0669 -0.1667
C -0.8528 -0.0896 0.8152
C -0.5061 -1.0539 1.7933
C 0.7124 -1.6264 1.5462
S 1.4227 -0.9897 0.1329
H -1.0093 2.3595 -2.3038
H 1.7930 0.5795 -2.1670
H -1.7703 0.4791 0.8188
H -1.1230 -1.3153 2.6388
H 1.2206 -2.3828 2.1198

13
OB(O)c1cccs1 conformer 2, 0.1 kJ/mol
O 1.0083 -2.2124 -1.0450
B 1.3328 -0.9961 -0.5136
O 2.6468 -0.6581 -0.4276
C 0.2742 0.0167 -0.0050
C -1.0990 -0.0947 0.0040
C -1.7599 1.0323 0.5489
C -0.8737 1.9959 0.9506
S 0.7397 1.5286 0.6654
H 0.0670 -2.3809 -1.0724
H 3.2175 -1.3479 -0.7716
H -1.6274 -0.9615 -0.3692
H -2.8306 1.1273 0.6390
H -1.0957 2.9508 1.3966

13
OB(O)c1cccs1 conformer 3, 9.8 kJ/mol
O -1.5494 -0.3732 1.9038
B -1.3641 0.4085 0.7978
O -2.2086 1.4091 0.4054
C -0.1100 0.1360 -0.0625
C 0.8716 -0.8052 0.1539
C 1.8918 -0.7935 -0.8275
C 1.6705 0.1614 -1.7844
S 0.2366 1.0329 -1.4869
H -2.3353 -0.1783 2.4142
H -2.9762 1.5423 0.9613
H 0.8476 -1.4777 0.9981
H 2.7461 -1.4523 -0.8301
H 2.2793 0.3899 -2.6429